Calculated reaction enthalpies from bond strengths (gas phase, 298.15 K, bond dissociation enthalpies in kJ/mol, ±2 kJ/mol)

COC(=O)C(N)Cl + bromine (BrBr) → NC(Cl)C(=O)OCBr + hydrogen bromide (Br); broken C-H in COC(=O)C(N)Cl 418.7, Br-Br in bromine (BrBr) 192.5; formed C-Br in NC(Cl)C(=O)OCBr 283.6, H-Br in hydrogen bromide (Br) 364.7; ΔH 611.2 - 648.3 = -37.1 kJ/mol